Computed forces (±0.00018 hartree/bohr), one bond to hydrogen stretched or pressed. Atoms in the order of the SMILES, hydrogens last

molecule	bond	relaxed length (bohr)	length (bohr)	force on H, away from its neighbour (hartree/bohr)	energy above the relaxed shape (hartree)
C=C[C@H](S)C[C@@H](C=C)N(C)C	C5–H18	2.063	2.270	-0.0503	0.0057